Geometry (computed, isolated molecules, Å, at the energy minimum)

C=C[C@@H]1CC[C@@]2(N(C(C)=O)C(=O)OC)C[C@H](O)CC[C@@H]2[C@H]1C(F)F, C17H25F2NO4

Rotational constants (GHz): 0.302, 0.212, 0.190

49
C=C[C@@H]1CC[C@@]2(N(C(C)=O)C(=O)OC)C[C@H](O)CC[C@@H]2[C@H]1C(F)F C17H25F2NO4
C 1.611 -4.768 0.400
C 0.861 -3.741 0.003
C 0.821 -2.400 0.674
C -0.570 -2.167 1.263
C -0.709 -0.789 1.881
C -0.441 0.339 0.873
N -1.443 0.231 -0.238
C -2.802 0.295 0.043
C -3.723 0.230 -1.153
O -3.232 0.371 1.176
C -1.092 0.628 -1.562
O -0.799 -0.118 -2.454
O -1.176 1.954 -1.692
C -0.839 2.448 -2.997
C -0.566 1.720 1.572
C 0.733 2.511 1.627
O 0.498 3.823 2.122
C 1.294 2.664 0.230
C 1.615 1.302 -0.411
C 1.008 0.119 0.364
C 1.197 -1.261 -0.298
C 2.617 -1.491 -0.773
F 2.911 -0.751 -1.878
F 3.517 -1.133 0.193
H 1.574 -5.722 -0.106
H 2.279 -4.678 1.247
H 0.199 -3.862 -0.851
H 1.548 -2.397 1.494
H -1.318 -2.293 0.474
H -0.770 -2.934 2.012
H 0.031 -0.667 2.678
H -1.690 -0.663 2.326
H -4.730 0.070 -0.783
H -3.440 -0.571 -1.833
H -3.696 1.172 -1.702
H -1.503 2.017 -3.740
H 0.189 2.189 -3.240
H -0.963 3.523 -2.938
H -0.968 1.578 2.577
H -1.282 2.339 1.031
H 1.465 2.010 2.272
H 0.095 3.751 2.990
H 0.542 3.201 -0.350
H 2.184 3.291 0.264
H 1.316 1.286 -1.458
H 2.692 1.155 -0.420
H 1.578 0.067 1.296
H 0.570 -1.346 -1.188
H 2.807 -2.533 -1.020

CS(=O)(=O)CC(O)(O)S(C)(=O)=O, C4H10O6S2

Rotational constants (GHz): 1.553, 0.441, 0.437

22
CS(=O)(=O)CC(O)(O)S(C)(=O)=O C4H10O6S2
C 2.054 0.786 2.189
S 1.988 -0.476 0.965
O 3.278 -0.593 0.361
O 1.371 -1.642 1.553
C 0.873 0.130 -0.292
C -0.596 -0.002 0.079
O -1.009 -1.305 0.283
O -0.854 0.844 1.148
S -1.656 0.619 -1.304
C -1.944 -0.779 -2.337
O -0.906 1.595 -2.038
O -2.893 0.981 -0.667
H 2.470 1.684 1.742
H 1.056 0.955 2.578
H 2.721 0.401 2.957
H 1.129 1.163 -0.517
H 1.106 -0.489 -1.158
H -0.360 -1.718 0.879
H -1.816 0.934 1.214
H -2.476 -1.534 -1.770
H -0.993 -1.154 -2.705
H -2.544 -0.399 -3.161

C/C=C/[C@@H]1C[C@H]1CO, C7H12O

Rotational constants (GHz): 6.993, 0.773, 0.758

20
C/C=C/[C@@H]1C[C@H]1CO C7H12O
C 3.201 0.811 1.171
C 2.024 0.064 0.630
C 0.766 0.260 1.026
C -0.425 -0.442 0.493
C -0.423 -1.088 -0.862
C -1.215 0.174 -0.633
C -2.710 0.093 -0.620
O -3.266 0.104 -1.926
H 3.718 1.354 0.379
H 2.894 1.527 1.931
H 3.926 0.129 1.615
H 2.225 -0.685 -0.129
H 0.572 1.000 1.797
H -1.031 -0.939 1.242
H 0.473 -1.019 -1.459
H -0.974 -2.012 -0.970
H -0.799 1.077 -1.059
H -3.018 -0.807 -0.075
H -3.143 0.953 -0.111
H -2.797 -0.556 -2.441

C/C=C\[C@@H]1C[C@@H]1CO, C7H12O

Rotational constants (GHz): 2.893, 1.357, 1.073

20
C/C=C\[C@@H]1C[C@@H]1CO C7H12O
C -1.982 -1.055 1.722
C -1.575 0.311 1.266
C -0.413 0.652 0.697
C 0.717 -0.253 0.405
C 2.088 0.328 0.159
C 1.333 -0.279 -0.983
C 0.753 0.597 -2.056
O -0.489 0.107 -2.534
H -2.927 -1.344 1.262
H -1.244 -1.814 1.474
H -2.137 -1.071 2.801
H -2.302 1.099 1.425
H -0.276 1.692 0.423
H 0.698 -1.208 0.907
H 2.944 -0.197 0.554
H 2.165 1.406 0.180
H 1.655 -1.255 -1.320
H 0.649 1.622 -1.689
H 1.415 0.625 -2.919
H -1.073 0.040 -1.773

CC(=O)N[C@H]1C=C[C@H](C=O)C=C1, C9H11NO2

Rotational constants (GHz): 3.056, 0.402, 0.389

23
CC(=O)N[C@H]1C=C[C@H](C=O)C=C1 C9H11NO2
C 0.324 2.425 -3.142
C 0.245 1.045 -2.538
O 0.441 0.038 -3.194
N -0.090 1.002 -1.217
C -0.167 -0.254 -0.484
C 1.112 -0.510 0.260
C 1.169 -0.777 1.565
C -0.048 -0.922 2.431
C -0.181 -2.391 2.809
O -0.111 -2.812 3.935
C -1.303 -0.499 1.727
C -1.360 -0.231 0.423
H -0.502 2.541 -3.840
H 0.277 3.219 -2.401
H 1.250 2.504 -3.705
H -0.134 1.859 -0.695
H -0.294 -1.015 -1.257
H 2.021 -0.440 -0.325
H 2.128 -0.938 2.042
H 0.076 -0.374 3.367
H -0.349 -3.065 1.949
H -2.205 -0.454 2.325
H -2.301 0.048 -0.034